**Enthalpies of homolysis of COC(C)(O)C(N)=O (computed, isolated molecules, 298.15 K, ±1.9 kJ/mol)**

{"bond": "N-H", "radicals_formed": "COC(C)(O)C([NH])=O + [H]", "enthalpy_of_homolysis_kj_per_mol": 485.1}
{"bond": "O-H", "radicals_formed": "COC(C)([O])C(N)=O + [H]", "enthalpy_of_homolysis_kj_per_mol": 454.9}
{"bond": "C-H", "radicals_formed": "[CH2]C(O)(OC)C(N)=O + [H]", "enthalpy_of_homolysis_kj_per_mol": 434.5}
{"bond": "C-N", "radicals_formed": "COC(C)(O)[C]=O + [NH2]", "enthalpy_of_homolysis_kj_per_mol": 434.2}
{"bond": "C-H", "radicals_formed": "[CH2]OC(C)(O)C(N)=O + [H]", "enthalpy_of_homolysis_kj_per_mol": 407.4}
{"bond": "C-O", "radicals_formed": "CO[C](C)C(N)=O + [OH]", "enthalpy_of_homolysis_kj_per_mol": 389.6}
{"bond": "C-C", "radicals_formed": "CO[C](C)O + N[C]=O", "enthalpy_of_homolysis_kj_per_mol": 360.4}
{"bond": "C-O", "radicals_formed": "[CH3] + CC([O])(O)C(N)=O", "enthalpy_of_homolysis_kj_per_mol": 350.1}
{"bond": "C-C", "radicals_formed": "CO[C](O)C(N)=O + [CH3]", "enthalpy_of_homolysis_kj_per_mol": 333.1}
{"bond": "C-O", "radicals_formed": "C[O] + C[C](O)C(N)=O", "enthalpy_of_homolysis_kj_per_mol": 330.6}